Calculated bond strengths (gas phase, 298.15 K, ±0.02 eV):

**CC(=O)Oc1cc(C(C)C)ccn1**

bond: radicals formed | bond dissociation enthalpy (eV)
C-H: CC(=O)Oc1cc(C(C)C)[c]cn1 + hydrogen atom ([H]) | 4.928
C-H: CC(=O)Oc1[c]c(C(C)C)ccn1 + hydrogen atom ([H]) | 4.902
C-H: CC(=O)Oc1cc(C(C)C)c[c]n1 + hydrogen atom ([H]) | 4.690
C-C: CC(=O)Oc1c[c]ccn1 + isopropyl radical (C[CH]C) | 4.414
C-H: [CH2]C(C)c1ccnc(OC(C)=O)c1 + hydrogen atom ([H]) | 4.410
C-H: [CH2]C(=O)Oc1cc(C(C)C)ccn1 + hydrogen atom ([H]) | 4.274
C-O: CC([O])=O + CC(C)c1c[c]ncc1 | 4.270
C-C: methyl radical ([CH3]) + CC(C)c1ccnc(O[C]=O)c1 | 3.993
C-H: C[C](C)c1ccnc(OC(C)=O)c1 + hydrogen atom ([H]) | 3.770
C-O: acetyl radical (C[C]=O) + CC(C)c1ccnc([O])c1 | 3.485
C-C: C[CH]c1ccnc(OC(C)=O)c1 + methyl radical ([CH3]) | 3.363

**C#CCC=NCCC**

C-H: [C]#CCC=NCCC + hydrogen atom ([H]) | 5.787
C-C: [C]#C + [CH2]C=NCCC | 4.891
C-H: C#CCC=NCC[CH2] + hydrogen atom ([H]) | 4.407
C-H: C#CCC=NC[CH]C + hydrogen atom ([H]) | 4.329
C-H: C#CC[C]=NCCC + hydrogen atom ([H]) | 4.263
C-C: C#CCC=NC[CH2] + methyl radical ([CH3]) | 3.911
C-H: C#CCC=N[CH]CC + hydrogen atom ([H]) | 3.748
C-H: C#C[CH]C=NCCC + hydrogen atom ([H]) | 3.502
C-C: C#CCC=N[CH2] + ethyl radical ([CH2]C) | 3.381
C-C: C#C[CH2] + [CH]=NCCC | 3.377
C-N: C#CCC=[N] + [CH2]CC | 3.308